## Conformers (calculated, isolated molecules, atoms numbered as in the SMILES, hydrogens last, from a machine-learned potential, ±0.4 kJ/mol)

### CO[C@@H]1CC[C@@H]1c1ccc(C(F)(F)F)cc1

| conformer | shape | energy above the lowest (kJ/mol) |
| --- | --- | --- |
| 1 | C1-O2-C3-C4 180°; C5-C6-C7-C8 -49°; C9-C10-C11-F12 -44° | 0.00 |
| 2 | C1-O2-C3-C4 -170°; C5-C6-C7-C8 140°; C9-C10-C11-F12 -153° | 0.07 |
| 3 | C1-O2-C3-C4 -81°; C5-C6-C7-C8 -44°; C9-C10-C11-F12 28° | 3.24 |
| 4 | C1-O2-C3-C4 -73°; C5-C6-C7-C8 174°; C9-C10-C11-F12 18° | 3.33 |
| 5 | C1-O2-C3-C4 -70°; C5-C6-C7-C8 -8°; C9-C10-C11-F12 167° | 3.43 |

### c1cc(CCC[C@@H]2CCN[C@@H]3OCC[C@@H]23)c2[nH]nnc2c1

| conformer | shape | energy above the lowest (kJ/mol) |
| --- | --- | --- |
| 1 | C2-C3-C4-C5 -111°; C3-C4-C5-C6 65°; C4-C5-C6-C7 -172°; C5-C6-C7-C8 -159°; C6 on C7 equatorial; O12 on C11 equatorial; C14 on C15 equatorial | 0.00 |
| 2 | C2-C3-C4-C5 103°; C3-C4-C5-C6 180°; C4-C5-C6-C7 -178°; C5-C6-C7-C8 -64°; C6 on C7 equatorial; O12 on C11 equatorial; C14 on C15 equatorial | 1.65 |
| 3 | C2-C3-C4-C5 102°; C3-C4-C5-C6 -179°; C4-C5-C6-C7 -62°; C5-C6-C7-C8 -59°; C6 on C7 equatorial; O12 on C11 equatorial; C14 on C15 equatorial | 2.72 |
| 4 | C2-C3-C4-C5 100°; C3-C4-C5-C6 179°; C4-C5-C6-C7 -62°; C5-C6-C7-C8 -58°; C6 on C7 equatorial; O12 on C11 equatorial; C14 on C15 equatorial | 2.76 |
| 5 | C2-C3-C4-C5 -1°; C3-C4-C5-C6 -180°; C4-C5-C6-C7 -177°; C5-C6-C7-C8 -64°; C6 on C7 equatorial; O12 on C11 equatorial; C14 on C15 equatorial | 4.03 |

### c1cc(CCC[C@@H]2CCN[C@H]3OCC[C@@H]23)c2[nH]nnc2c1

| conformer | shape | energy above the lowest (kJ/mol) |
| --- | --- | --- |
| 1 | C2-C3-C4-C5 108°; C3-C4-C5-C6 -65°; C4-C5-C6-C7 180°; C5-C6-C7-C8 -165°; C6 on C7 axial; O12 on C11 equatorial; C14 on C15 axial | 0.00 |
| 2 | C2-C3-C4-C5 -111°; C3-C4-C5-C6 59°; C4-C5-C6-C7 56°; C5-C6-C7-C8 -178°; C6 on C7 axial; O12 on C11 equatorial; C14 on C15 axial | 0.39 |
| 3 | C2-C3-C4-C5 -109°; C3-C4-C5-C6 -156°; C4-C5-C6-C7 75°; C5-C6-C7-C8 -161°; C6 on C7 axial; O12 on C11 equatorial; C14 on C15 axial | 2.03 |
| 4 | C2-C3-C4-C5 101°; C3-C4-C5-C6 174°; C4-C5-C6-C7 53°; C5-C6-C7-C8 178°; C6 on C7 axial; O12 on C11 equatorial; C14 on C15 axial | 2.87 |
| 5 | C2-C3-C4-C5 1°; C3-C4-C5-C6 179°; C4-C5-C6-C7 -171°; C5-C6-C7-C8 -63°; C6 on C7 axial; O12 on C11 equatorial; C14 on C15 axial | 3.48 |

### c1cc(CCC[C@@H]2CCN[C@H]3OCC[C@H]23)c2[nH]nnc2c1

| conformer | shape | energy above the lowest (kJ/mol) |
| --- | --- | --- |
| 1 | C2-C3-C4-C5 109°; C3-C4-C5-C6 -61°; C4-C5-C6-C7 -177°; C5-C6-C7-C8 -63°; C6 on C7 axial; O12 on C11 equatorial; C14 on C15 equatorial | 0.00 |
| 2 | C2-C3-C4-C5 -103°; C3-C4-C5-C6 -179°; C4-C5-C6-C7 -173°; C5-C6-C7-C8 -63°; C6 on C7 axial; O12 on C11 equatorial; C14 on C15 equatorial | 3.03 |
| 3 | C2-C3-C4-C5 98°; C3-C4-C5-C6 -180°; C4-C5-C6-C7 -58°; C5-C6-C7-C8 -56°; C6 on C7 axial; O12 on C11 equatorial; C14 on C15 equatorial | 4.07 |
| 4 | C2-C3-C4-C5 78°; C3-C4-C5-C6 59°; C4-C5-C6-C7 70°; C5-C6-C7-C8 -151°; C6 on C7 axial; O12 on C11 equatorial; C14 on C15 equatorial | 5.08 |
| 5 | C2-C3-C4-C5 -120°; C3-C4-C5-C6 56°; C4-C5-C6-C7 77°; C5-C6-C7-C8 -88°; C6 on C7 axial; O12 on C11 equatorial; C14 on C15 equatorial | 9.91 |

### C=Cc1cnnc(C(F)(F)F)c1O

| conformer | shape | energy above the lowest (kJ/mol) |
| --- | --- | --- |
| 1 | C1-C2-C3-C4 -178°; N6-C7-C8-F9 -139°; C7-C12-O13-H18 -10° | 0.00 |
| 2 | C1-C2-C3-C4 -27°; N6-C7-C8-F9 53°; C7-C12-O13-H18 1° | 0.72 |
| 3 | C1-C2-C3-C4 140°; N6-C7-C8-F9 -3°; C7-C12-O13-H18 173° | 7.66 |
| 4 | C1-C2-C3-C4 -39°; N6-C7-C8-F9 -3°; C7-C12-O13-H18 171° | 10.31 |

### NC[C@@H](O)CS

| conformer | shape | energy above the lowest (kJ/mol) |
| --- | --- | --- |
| 1 | H7-N1-C2-C3 -80°; N1-C2-C3-O4 -36°; C2-C3-O4-H12 21°; C2-C3-C5-S6 -60°; C3-C5-S6-H15 -59°; hydrogen bond O4-H···N1 1.98 Å | 0.00 |
| 2 | H7-N1-C2-C3 80°; N1-C2-C3-O4 53°; C2-C3-O4-H12 -37°; C2-C3-C5-S6 66°; C3-C5-S6-H15 69°; hydrogen bond O4-H···N1 2.15 Å | 0.90 |
| 3 | H7-N1-C2-C3 -85°; N1-C2-C3-O4 -53°; C2-C3-O4-H12 38°; C2-C3-C5-S6 177°; C3-C5-S6-H15 50°; hydrogen bond O4-H···N1 2.16 Å | 1.88 |
| 4 | H7-N1-C2-C3 63°; N1-C2-C3-O4 59°; C2-C3-O4-H12 172°; C2-C3-C5-S6 -176°; C3-C5-S6-H15 -68° | 2.10 |
| 5 | H7-N1-C2-C3 174°; N1-C2-C3-O4 -179°; C2-C3-O4-H12 74°; C2-C3-C5-S6 -65°; C3-C5-S6-H15 77° | 5.03 |